Bonds broken and formed, computed (isolated molecules, 298.15 K, bond dissociation enthalpies in kcal/mol, ±0.5 kcal/mol):

COC(=N)CC(C)(C)C + C (methane) → CC (ethane) + CC(C)(C)CC(=N)O: ΔH -7.5 kcal/mol
  broken: C-O in COC(=N)CC(C)(C)C 78.3, C-H in C (methane) 104.7
  formed: C-C in CC (ethane) 90.0, O-H in CC(C)(C)CC(=N)O 100.5

NCc1csc(CN)n1 + Br (hydrogen bromide) → NBr + Cc1nc(CN)cs1: ΔH 18.5 kcal/mol
  broken: N-C in NCc1csc(CN)n1 72.4, Br-H in Br (hydrogen bromide) 87.2
  formed: N-Br in NBr 52.1, C-H in Cc1nc(CN)cs1 89.0